Calculated positions (Å) and forces (eV/Å, ±0.009), distorted molecules. Atoms in the order of the SMILES, hydrogens last

**O=C(S)CC(=O)S**

Energy above the relaxed shape: 0.091 eV

11
positions, forces
O -0.275 0.762 -1.617 0.467 0.463 -1.849
C -0.720 0.412 -0.578 -0.536 -0.424 1.350
S -2.335 -0.293 -0.343 -0.015 0.005 -0.194
C 0.075 0.512 0.694 0.431 0.089 0.158
C 1.013 -0.673 0.899 -0.378 -1.231 1.961
O 0.953 -1.383 1.913 0.161 1.450 -2.029
S 2.213 -0.997 -0.338 0.142 -0.047 -0.185
H -2.646 -0.266 -1.651 0.059 0.010 0.169
H 0.666 1.430 0.649 0.004 -0.126 -0.124
H -0.568 0.569 1.547 -0.353 -0.121 0.564
H 1.795 -0.079 -1.230 0.016 -0.069 0.180

**C=C[C@@H](C=O)S/C=C/C(C)(C)C**

Energy above the relaxed shape: 0.730 eV

28
positions, forces
C 1.169 1.709 -3.639 0.913 -1.168 -1.991
C 0.414 1.598 -2.581 -0.890 -0.170 1.322
C 0.313 2.695 -1.573 -0.588 -1.612 -0.143
C -1.096 3.035 -1.232 0.477 3.441 1.370
O -2.067 2.382 -1.406 -1.226 -1.436 -0.496
S 1.016 2.249 0.028 -0.187 -1.014 0.899
C 0.036 0.784 0.456 0.747 0.610 -0.201
C 0.620 -0.320 0.911 1.752 -0.369 0.534
C 0.017 -1.601 1.427 -4.151 1.867 -2.428
C 0.454 -2.732 0.530 1.777 -1.610 3.933
C 0.279 -1.799 2.848 1.625 1.008 2.008
C -1.588 -1.460 1.244 1.391 -0.646 1.225
H 1.256 0.875 -4.364 -0.117 0.676 0.540
H 1.775 2.571 -3.854 0.050 0.296 0.067
H -0.184 0.700 -2.374 0.327 0.454 -0.169
H 0.873 3.553 -1.845 0.376 0.909 -0.367
H -1.197 4.056 -0.668 0.286 -1.278 -0.712
H -1.028 0.872 0.394 -0.455 0.186 -0.109
H 1.727 -0.360 0.978 -0.538 0.311 -0.230
H -0.013 -3.671 0.947 0.500 0.725 -0.691
H 1.567 -2.817 0.693 -0.934 -0.234 -0.520
H 0.237 -2.608 -0.462 -0.601 0.393 -2.400
H 1.374 -1.842 2.999 -0.319 -0.151 0.159
H -0.145 -2.700 3.237 -0.313 -0.669 0.136
H -0.070 -0.952 3.493 0.121 -0.634 -0.722
H -2.017 -0.663 1.860 0.253 -0.044 -0.101
H -2.025 -2.402 1.590 -0.074 0.093 -0.174
H -1.841 -1.295 0.221 -0.202 0.064 -0.735

**CO[C@H]1C=C[C@H](P(C)C)C=C1**

Energy above the relaxed shape: 6.602 eV

26
positions, forces
C -3.157 1.482 -0.205 -3.926 3.534 -0.201
O -2.185 2.329 0.286 2.203 -0.963 0.953
C -0.978 1.593 0.536 -0.585 -4.296 -3.401
C -1.088 0.360 1.500 0.293 -0.514 -2.187
C -0.773 -0.975 1.355 4.692 17.766 -20.905
C 0.063 -1.203 -0.030 -0.433 -0.497 4.286
P 1.767 -1.654 0.502 0.764 -1.406 -0.670
C 2.556 -2.094 -1.161 5.711 14.034 8.110
C 2.508 -0.034 0.798 0.708 0.800 3.347
C -0.027 -0.167 -1.007 1.532 -2.739 -3.947
C -0.495 1.001 -0.860 -1.499 5.061 2.058
H -3.134 1.094 -1.195 1.011 -0.254 -0.863
H -3.517 0.761 0.454 0.057 -1.578 1.331
H -4.028 2.238 -0.209 0.727 -1.293 -0.398
H -0.235 2.230 0.829 1.540 1.939 1.157
H -1.629 0.683 2.296 -1.433 0.445 2.845
H -0.897 -1.427 2.010 -3.213 -14.086 17.987
H -0.378 -2.050 -0.405 -0.640 -2.455 -1.158
H 3.584 -2.363 -1.063 0.826 0.236 0.378
H 2.451 -1.108 -1.805 0.710 -1.707 1.180
H 2.200 -2.684 -1.661 -7.593 -11.833 -8.992
H 2.308 0.756 0.061 0.322 -0.272 0.185
H 2.057 0.286 1.862 0.661 -0.388 -2.342
H 3.620 -0.153 1.111 -1.729 0.211 -1.069
H 0.312 -0.425 -2.104 -0.532 0.170 2.291
H -0.486 1.701 -1.686 -0.179 0.086 0.022